## Computed conformers (gas phase, atoms numbered as in the SMILES, hydrogens last, from a machine-learned potential, ±0.4 kJ/mol)

### O=C(/C=C(\O)C1CCC1)CCc1ccccc1

conformer: shape | ΔE (kJ/mol)
- 1: O1-C2-C3-C4 -5°; C3-C4-O5-H19 0°; C3-C4-C6-C7 -7°; O1-C2-C10-C11 72°; C2-C10-C11-C12 60°; hydrogen bond O5-H···O1 1.63 Å | 0.00
- 2: O1-C2-C3-C4 3°; C3-C4-O5-H19 0°; C3-C4-C6-C7 9°; O1-C2-C10-C11 -84°; C2-C10-C11-C12 -62°; hydrogen bond O5-H···O1 1.64 Å | 1.49
- 3: O1-C2-C3-C4 -4°; C3-C4-O5-H19 0°; C3-C4-C6-C7 121°; O1-C2-C10-C11 69°; C2-C10-C11-C12 58°; hydrogen bond O5-H···O1 1.62 Å | 2.23
- 4: O1-C2-C3-C4 1°; C3-C4-O5-H19 0°; C3-C4-C6-C7 12°; O1-C2-C10-C11 7°; C2-C10-C11-C12 179°; hydrogen bond O5-H···O1 1.66 Å | 3.16
- 5: O1-C2-C3-C4 1°; C3-C4-O5-H19 -1°; C3-C4-C6-C7 -128°; O1-C2-C10-C11 31°; C2-C10-C11-C12 -174°; hydrogen bond O5-H···O1 1.63 Å | 5.90

### CC(C)(C)/C=C/C=C\Br

- 1: C1-C2-C5-C6 0°; C5-C6-C7-C8 180° | 0.00
- 2: C1-C2-C5-C6 121°; C5-C6-C7-C8 -38° | 17.10

### CC(C)(C)/C=C\C=C\Br

- 1: C1-C2-C5-C6 -180°; C5-C6-C7-C8 180° | 0.00
- 2: C1-C2-C5-C6 0°; C5-C6-C7-C8 180° | 1.14
- 3: C1-C2-C5-C6 140°; C5-C6-C7-C8 60° | 17.15

### Cc1ccc(C[C@@H](O)[C@@H](O)c2ccco2)cc1

- 1: C4-C5-C6-C7 -104°; C5-C6-C7-O8 -64°; C6-C7-O8-H26 88°; C6-C7-C9-O10 -75°; C7-C9-O10-H28 66°; hydrogen bond O8-H···O10 2.19 Å | 0.00
- 2: C4-C5-C6-C7 100°; C5-C6-C7-O8 -179°; C6-C7-O8-H26 173°; C6-C7-C9-O10 -179°; C7-C9-O10-H28 171°; hydrogen bond O8-H···O10 2.22 Å | 1.52
- 3: C4-C5-C6-C7 -77°; C5-C6-C7-O8 180°; C6-C7-O8-H26 174°; C6-C7-C9-O10 -179°; C7-C9-O10-H28 169°; hydrogen bond O8-H···O10 2.23 Å | 1.64
- 4: C4-C5-C6-C7 -97°; C5-C6-C7-O8 56°; C6-C7-O8-H26 -45°; C6-C7-C9-O10 -64°; C7-C9-O10-H28 -46°; hydrogen bond O10-H···O8 2.18 Å | 4.46
- 5: C4-C5-C6-C7 89°; C5-C6-C7-O8 -59°; C6-C7-O8-H26 50°; C6-C7-C9-O10 51°; C7-C9-O10-H28 159° | 5.17

### COC(=O)C[C@@H](C)[C@@H]1CC[C@H](O)CSC1

- 1: C1-O2-C3-O4 1°; O2-C3-C5-C6 -159°; C3-C5-C6-C7 69°; C5-C6-C8-C9 67°; C10-C11-O12-H31 62° | 0.00
- 2: C1-O2-C3-O4 2°; O2-C3-C5-C6 -165°; C3-C5-C6-C7 71°; C5-C6-C8-C9 -70°; C10-C11-O12-H31 -179° | 1.21
- 3: C1-O2-C3-O4 0°; O2-C3-C5-C6 62°; C3-C5-C6-C7 56°; C5-C6-C8-C9 -74°; C10-C11-O12-H31 62° | 2.33
- 4: C1-O2-C3-O4 2°; O2-C3-C5-C6 -159°; C3-C5-C6-C7 67°; C5-C6-C8-C9 -174°; C10-C11-O12-H31 53° | 3.00
- 5: C1-O2-C3-O4 0°; O2-C3-C5-C6 62°; C3-C5-C6-C7 55°; C5-C6-C8-C9 -177°; C10-C11-O12-H31 55° | 4.45

### COC(=O)C[C@@H](C)[C@H]1CC[C@@H](O)CSC1

- 1: C1-O2-C3-O4 0°; O2-C3-C5-C6 -69°; C3-C5-C6-C7 -179°; C5-C6-C8-C9 174°; C10-C11-O12-H31 83° | 0.00
- 2: C1-O2-C3-O4 1°; O2-C3-C5-C6 -156°; C3-C5-C6-C7 69°; C5-C6-C8-C9 172°; C10-C11-O12-H31 83° | 2.06
- 3: C1-O2-C3-O4 1°; O2-C3-C5-C6 75°; C3-C5-C6-C7 70°; C5-C6-C8-C9 70°; C10-C11-O12-H31 84° | 5.42
- 4: C1-O2-C3-O4 1°; O2-C3-C5-C6 -153°; C3-C5-C6-C7 70°; C5-C6-C8-C9 71°; C10-C11-O12-H31 58° | 8.08
- 5: C1-O2-C3-O4 2°; O2-C3-C5-C6 78°; C3-C5-C6-C7 -78°; C5-C6-C8-C9 -72°; C10-C11-O12-H31 84° | 8.10